Calculated electron affinities of radicals (isolated molecules, 298.15 K, from a machine-learned potential, ±1.8 kJ/mol)

radical: anion; electron affinity (kJ/mol)
- CC1=N[N]C=C1Cl: Cc1n[n-]cc1Cl; 295